Bonds broken and formed, computed (gas phase, 298.15 K, bond dissociation enthalpies in kJ/mol, machine-learned potential, ±2 kJ/mol)

O=C(CO)CC(O)S + C -> CC(O)S + CC(=O)CO; broken C-C in O=C(CO)CC(O)S 327.8, C-H in C 438.0; formed C-C in CC(O)S 355.7, C-H in CC(=O)CO 403.4; ΔH 765.8 - 759.1 = 6.7 kJ/mol

CC(=O)CC(O)CC=O + OO -> CC(=O)CC(O)(O)CC=O + O; broken C-H in CC(=O)CC(O)CC=O 391.4, O-O in OO 209.5; formed C-O in CC(=O)CC(O)(O)CC=O 414.6, H-O in O 496.4; ΔH 600.9 - 911.0 = -310.1 kJ/mol

CC(C)(C)C(O)CC=O + O -> CC(C)(C)C(O)(O)CC=O + [H][H]; broken C-H in CC(C)(C)C(O)CC=O 393.4, O-H in O 496.4; formed C-O in CC(C)(C)C(O)(O)CC=O 411.7, H-H in [H][H] 435.4; ΔH 889.8 - 847.1 = 42.7 kJ/mol